A distorted molecule, computed positions (Å), relaxed positions (Å), forces (kcal/mol/Å, ±0.2) and work on the way back, half of force times distance (kcal/mol). Atoms in the order of the SMILES, hydrogens last

COCC[SiH2]C1CC1

atom x y z x0 y0 z0 Fx Fy Fz work
C1 2.935 -0.952 -0.060 2.938 -0.968 -0.119 -34.5 -58.0 -100.3 3.4
O2 1.508 -1.309 -0.510 1.600 -1.189 -0.497 111.4 45.8 -15.7 7.8
C3 0.828 -1.572 0.613 0.792 -1.549 0.608 -21.9 37.3 53.3 0.7
C4 -0.506 -1.778 0.158 -0.626 -1.737 0.105 -154.3 43.6 2.4 10.1
Si5 -1.246 -0.314 -1.004 -1.174 -0.300 -0.975 128.1 -2.2 33.3 5.1
C6 -0.703 1.320 -0.208 -0.668 1.317 -0.236 43.9 -49.4 -13.5 1.0
C7 -1.522 1.846 0.915 -1.486 1.885 0.908 78.1 73.4 41.9 2.7
C8 -1.447 2.523 -0.384 -1.539 2.539 -0.435 -112.3 53.0 -89.7 7.9
H9 3.438 -0.661 -1.017 3.482 -0.662 -1.007 -7.9 -0.8 25.2 0.0
H10 3.357 -1.890 0.277 3.390 -1.879 0.285 5.8 0.6 7.5 0.1
H11 2.927 -0.217 0.658 3.009 -0.180 0.638 -3.7 39.5 36.1 0.2
H12 1.176 -2.454 1.068 1.187 -2.461 1.071 20.3 -24.9 26.8 0.2
H13 0.792 -0.686 1.380 0.827 -0.751 1.360 10.8 -31.7 -25.1 1.5
H14 -0.761 -2.630 -0.438 -0.705 -2.669 -0.458 10.5 -22.8 -1.1 0.7
H15 -1.326 -1.725 1.010 -1.301 -1.820 0.959 39.3 -9.6 -29.4 1.7
H16 -2.579 -0.395 -1.038 -2.657 -0.290 -1.032 -81.1 -4.0 -3.6 2.9
H17 -0.587 -0.404 -2.324 -0.671 -0.450 -2.355 -8.3 -0.6 -3.6 0.4
H18 0.364 1.555 -0.169 0.395 1.521 -0.183 -3.4 -16.2 5.3 0.2
H19 -0.968 2.447 1.728 -0.955 2.395 1.698 -22.9 -32.2 -25.9 1.1
H20 -2.371 1.375 1.206 -2.356 1.331 1.232 -53.5 -29.5 17.9 0.5
H21 -1.022 3.522 -0.585 -1.042 3.490 -0.553 1.6 -19.0 14.3 0.5
H22 -2.437 2.418 -1.104 -2.443 2.425 -1.016 54.0 7.7 43.8 1.8

Sum of the work: 50.5 kcal/mol. Energy above the relaxed shape: 51.0 kcal/mol